**Bond lengths and angles of Fc1ccc(/C=C/C=N/c2ccc(Cl)cc2)cc1, computed (isolated molecules, atoms numbered as in the SMILES, hydrogens last)**

bond,length (Å)
F1-C2,1.341
C2:C3,1.381
C3:C4,1.389
C4:C5,1.398
C5-C6,1.461
C6=C7,1.345
C7-C8,1.447
C8=N9,1.281
N9-C10,1.407
C10:C11,1.397
C11:C12,1.390
C12:C13,1.387
C13-Cl14,1.732
C13:C15,1.390
C15:C16,1.387
C5:C17,1.401
C17:C18,1.385
C18:C2,1.386
C16:C10,1.396

angle,value (degrees)
F1-C2-C3,119.0
F1-C2-C18,118.8
C3-C2-C18,122.2
C2-C3-C4,118.3
C3-C4-C5,121.4
C4-C5-C6,118.9
C4-C5-C17,118.3
C6-C5-C17,122.8
C5-C6-C7,126.8
C6-C7-C8,121.4
C7-C8-N9,121.1
C8-N9-C10,118.0
N9-C10-C11,122.8
N9-C10-C16,117.9